Heats of reaction, computed (gas phase, 298.15 K, machine-learned potential, ±0.7 kcal/mol)

reaction: type, reaction enthalpy (kcal/mol), Gibbs energy of reaction (kcal/mol)
CC(C)COC(=O)C(N)Br + N (ammonia) → CC(C)COC(=O)C(N)N + Br (hydrogen bromide): exchange of bromine for amino, 5.1, 5.3
CC(C)COC(=O)C(N)Br + C (methane) → CC (ethane) + CCCOC(=O)C(N)Br: exchange of groups with methane, 4.6, 3.5
CC(C)COC(=O)C(N)Br + ClCl (chlorine) → CC(CCl)COC(=O)C(N)Br + Cl (hydrogen chloride): chlorination of a saturated carbon, -28.0, -27.2
CC(C)COC(=O)C(N)Br + Cl (hydrogen chloride) → CC(C)COC(=O)C(N)Cl + Br (hydrogen bromide): exchange of bromine for chlorine, 3.2, 2.9
CC(C)COC(=O)C(N)Br + C (methane) → CCC (propane) + CCOC(=O)C(N)Br: exchange of groups with methane, 4.9, 2.8
CC(C)COC(=O)C(N)Br + O (water) → CC(C)CO + NC(Br)C(=O)O: hydrolysis of the C(=O)-O bond, 6.5, 4.5
CC(C)COC(=O)C(N)Br + ClCl (chlorine) → CC(C)C(Cl)OC(=O)C(N)Br + Cl (hydrogen chloride): chlorination of a saturated carbon, -29.7, -29.0
CC(C)COC(=O)C(N)C#N + C (methane) → C#N (hydrogen cyanide) + CC(C)COC(=O)C(C)N: exchange of groups with methane, 3.3, 2.7
CC(C)COC(=O)C(N)C#N + C (methane) → CCC (propane) + CCOC(=O)C(N)C#N: exchange of groups with methane, 4.8, 2.8
CC(C)COC(=O)C(N)C#N + O (water) → CC(C)CO + N#CC(N)C(=O)O: hydrolysis of the C(=O)-O bond, 6.5, 4.6
CC(C)COC(=O)C(N)C#N + ClCl (chlorine) → CC(CCl)COC(=O)C(N)C#N + Cl (hydrogen chloride): chlorination of a saturated carbon, -28.0, -27.5
CC(C)COC(=O)C(N)C#N + O (water) → CC(C)COC(=O)C(N)C(N)=O: addition of water to the C≡N bond, -23.3, -11.1
CC(C)COC(=O)C(N)C#N + ClCl (chlorine) → CC(C)(Cl)COC(=O)C(N)C#N + Cl (hydrogen chloride): chlorination of a saturated carbon, -32.1, -31.0
CC(C)COC(=O)C(N)C(=O)O + ClCl (chlorine) → CC(CCl)COC(=O)C(N)C(=O)O + Cl (hydrogen chloride): chlorination of a saturated carbon, -29.2, -28.3
CC(C)COC(=O)C(N)C(=O)O + ClCl (chlorine) → CC(C)(Cl)COC(=O)C(N)C(=O)O + Cl (hydrogen chloride): chlorination of a saturated carbon, -32.2, -31.3
CC(C)COC(=O)C(N)C(=O)O + CO (methanol) → COC(=O)C(N)C(=O)OCC(C)C + O (water): esterification with methanol, -4.6, -3.7
CC(C)COC(=O)C(N)C(=O)O + C (methane) → CC (ethane) + CCCOC(=O)C(N)C(=O)O: exchange of groups with methane, 4.0, 2.9
CC(C)COC(=O)C(N)C(=O)O + CN (methylamine) → CNC(=O)C(N)C(=O)OCC(C)C + O (water): condensation of the acid with methylamine, -9.4, -9.2
CC(C)COC(=O)C(N)C(=O)O + O (water) → CC(C)CO + NC(C(=O)O)C(=O)O: hydrolysis of the C(=O)-O bond, 3.1, 1.7
CC(C)COC(=O)C(N)C(=O)O + C (methane) → CC(=O)O (acetic acid) + CC(C)COC(=O)CN: exchange of groups with methane, 1.8, -2.3
CC(C)COC(=O)C(N)C(=O)O → CC(C)COC(=O)CN + O=C=O (carbon dioxide): loss of carbon dioxide, -7.2, -19.4
CC(C)COC(=O)C(N)C(C)(C)C + C (methane) → CC (ethane) + CCCOC(=O)C(N)C(C)(C)C: exchange of groups with methane, 4.4, 2.9
CC(C)COC(=O)C(N)C(C)(C)C + C (methane) → CC(=O)OCC(C)C + CC(C)(C)CN: exchange of groups with methane, 4.3, 0.2
CC(C)COC(=O)C(N)C(C)(C)C + ClCl (chlorine) → CC(C)C(Cl)OC(=O)C(N)C(C)(C)C + Cl (hydrogen chloride): chlorination of a saturated carbon, -30.9, -30.3
CC(C)COC(=O)C(N)C(C)(C)C + ClCl (chlorine) → CC(CCl)COC(=O)C(N)C(C)(C)C + Cl (hydrogen chloride): chlorination of a saturated carbon, -28.0, -27.6
CC(C)COC(=O)C(N)C(C)(C)C + O (water) → CC(C)(C)C(N)C(=O)O + CC(C)CO: hydrolysis of the C(=O)-O bond, 5.6, 3.2
CC(C)COC(=O)C(N)C(C)C + ClCl (chlorine) → CC(C)COC(=O)C(N)(Cl)C(C)C + Cl (hydrogen chloride): chlorination of a saturated carbon, -33.9, -32.2
CC(C)COC(=O)C(N)C(C)C + ClCl (chlorine) → CC(C)COC(=O)C(N)C(C)CCl + Cl (hydrogen chloride): chlorination of a saturated carbon, -28.7, -27.3
CC(C)COC(=O)C(N)C(C)C + C (methane) → CC(C)C (isobutane) + CC(C)COC(=O)CN: exchange of groups with methane, 4.8, 2.7
CC(C)COC(=O)C(N)C(C)C + C (methane) → CC(C)C(C)N + CC(C)COC=O: exchange of groups with methane, 9.9, 7.7
CC(C)COC(=O)C(N)C(C)C + O (water) → CC(C)C(N)C(=O)O + CC(C)CO: hydrolysis of the C(=O)-O bond, 5.1, 3.9
CC(C)COC(=O)C(N)C(F)(F)F + ClCl (chlorine) → CC(C)COC(=O)C(N)(Cl)C(F)(F)F + Cl (hydrogen chloride): chlorination of a saturated carbon, -27.8, -26.8
CC(C)COC(=O)C(N)C(F)(F)F + O (water) → CC(C)CO + NC(C(=O)O)C(F)(F)F: hydrolysis of the C(=O)-O bond, 6.1, 4.2
CC(C)COC(=O)C(N)C(F)(F)F + C (methane) → CCC (propane) + CCOC(=O)C(N)C(F)(F)F: exchange of groups with methane, 4.7, 2.7
CC(C)COC(=O)C(N)C(F)(F)F + C (methane) → CC(C)COC=O + CC(N)C(F)(F)F: exchange of groups with methane, 3.8, 1.2
CC(C)COC(=O)C(N)C(F)(F)F + ClCl (chlorine) → CC(C)(Cl)COC(=O)C(N)C(F)(F)F + Cl (hydrogen chloride): chlorination of a saturated carbon, -31.3, -30.0